## Computed conformers (gas phase, atoms numbered as in the SMILES, hydrogens last, ±0.1 kcal/mol)

### CN[C@]1(S)Cc2c(SCNN)nnnc21

conformer	shape	ΔE (kcal/mol)
1	C1-N2-C3-S4 56°; N2-C3-S4-H20 74°; C6-C7-S8-C9 -174°; C7-S8-C9-N10 -72°; S8-C9-N10-N11 -60°	0.00
2	C1-N2-C3-S4 56°; N2-C3-S4-H20 169°; C6-C7-S8-C9 174°; C7-S8-C9-N10 72°; S8-C9-N10-N11 60°	1.65
3	C1-N2-C3-S4 -67°; N2-C3-S4-H20 -56°; C6-C7-S8-C9 180°; C7-S8-C9-N10 70°; S8-C9-N10-N11 55°	1.72
4	C1-N2-C3-S4 56°; N2-C3-S4-H20 75°; C6-C7-S8-C9 -179°; C7-S8-C9-N10 -98°; S8-C9-N10-N11 58°	1.93
5	C1-N2-C3-S4 -63°; N2-C3-S4-H20 74°; C6-C7-S8-C9 -175°; C7-S8-C9-N10 -76°; S8-C9-N10-N11 -177°	2.81

### CN[C@]1(SC)C[C@H]1/C=N/c1nc(CCO)cs1

conformer	shape	ΔE (kcal/mol)
1	C1-N2-C3-S4 -59°; N2-C3-S4-C5 85°; C6-C7-C8-N9 -146°; C8-N9-C10-N11 36°; N11-C12-C13-C14 -42°; hydrogen bond O15-H···N11 2.00 Å	0.00
2	C1-N2-C3-S4 -58°; N2-C3-S4-C5 -73°; C6-C7-C8-N9 -148°; C8-N9-C10-N11 -23°; N11-C12-C13-C14 47°; hydrogen bond O15-H···N11 2.03 Å	0.63
3	C1-N2-C3-S4 76°; N2-C3-S4-C5 66°; C6-C7-C8-N9 -144°; C8-N9-C10-N11 -5°; N11-C12-C13-C14 -50°; hydrogen bond O15-H···N11 2.04 Å	2.08
4	C1-N2-C3-S4 -58°; N2-C3-S4-C5 -72°; C6-C7-C8-N9 -152°; C8-N9-C10-N11 -25°; N11-C12-C13-C14 -72°	2.21

### CN[C@]1(SC)C[C@@H]1/C=N/c1nc(CCO)cs1

conformer	shape	ΔE (kcal/mol)
1	C1-N2-C3-S4 62°; N2-C3-S4-C5 70°; C6-C7-C8-N9 153°; C8-N9-C10-N11 -2°; N11-C12-C13-C14 -50°; hydrogen bond O15-H···N11 2.04 Å	0.00
2	C1-N2-C3-S4 62°; N2-C3-S4-C5 70°; C6-C7-C8-N9 148°; C8-N9-C10-N11 12°; N11-C12-C13-C14 48°; hydrogen bond O15-H···N11 2.03 Å	0.03
3	C1-N2-C3-S4 61°; N2-C3-S4-C5 71°; C6-C7-C8-N9 154°; C8-N9-C10-N11 26°; N11-C12-C13-C14 50°; hydrogen bond O15-H···N11 2.03 Å	0.05
4	C1-N2-C3-S4 62°; N2-C3-S4-C5 -91°; C6-C7-C8-N9 148°; C8-N9-C10-N11 20°; N11-C12-C13-C14 -48°; hydrogen bond O15-H···N11 2.04 Å	1.66
5	C1-N2-C3-S4 -67°; N2-C3-S4-C5 -67°; C6-C7-C8-N9 -16°; C8-N9-C10-N11 10°; N11-C12-C13-C14 -167°	2.18

### CN[C@]1(SC)CCCC[C@]1(C)CN

conformer	shape	ΔE (kcal/mol)
1	C1-N2-C3-S4 63°; N2-C3-S4-C5 31°; C9-C10-C12-N13 54°; C10-C12-N13-H34 79°; N2 on C3 equatorial; S4 on C3 axial; C11 on C10 equatorial; C12 on C10 axial	0.00
2	C1-N2-C3-S4 68°; N2-C3-S4-C5 -146°; C9-C10-C12-N13 -159°; C10-C12-N13-H34 -172°; N2 on C3 axial; S4 on C3 equatorial; C11 on C10 axial; C12 on C10 equatorial; hydrogen bond N2-H···N13 2.25 Å	0.17
3	C1-N2-C3-S4 63°; N2-C3-S4-C5 -101°; C9-C10-C12-N13 69°; C10-C12-N13-H34 60°; N2 on C3 axial; S4 on C3 equatorial; C11 on C10 axial; C12 on C10 equatorial	1.33
4	C1-N2-C3-S4 -65°; N2-C3-S4-C5 -60°; C9-C10-C12-N13 55°; C10-C12-N13-H34 -60°; N2 on C3 equatorial; S4 on C3 axial; C11 on C10 equatorial; C12 on C10 axial	1.70
5	C1-N2-C3-S4 -59°; N2-C3-S4-C5 -61°; C9-C10-C12-N13 -76°; C10-C12-N13-H34 -172°; N2 on C3 equatorial; S4 on C3 axial; C11 on C10 equatorial; C12 on C10 axial	3.06